Computed positions (bohr), displacements from the relaxed shape (bohr), forces (hartree/bohr, ±0.00018) and work on the way back, half of force times distance (hartree), distorted molecules. Atoms in the order of the SMILES, hydrogens last

**C#C[C@H]1CC[C@@H](CCO)C1**

24
positions, displacements, forces, work
C 6.426 -0.967 3.882 0.059 -0.126 0.024 0.0514 0.0306 0.0889 -0.0007
C 4.811 -1.202 2.343 -0.130 0.046 0.217 -0.0309 0.0205 -0.0990 0.0083
C 3.139 -1.335 -0.119 -0.020 0.383 -0.189 -0.1191 0.0316 0.3474 0.0256
C 1.353 -3.353 1.103 0.080 0.523 0.395 -0.0014 -0.1264 -0.1128 0.0554
C -1.231 -2.491 1.220 -0.035 0.031 -0.101 0.0487 0.1276 0.0777 0.0028
C -1.043 -0.038 -0.686 0.198 0.312 -0.109 -0.1696 -0.1480 -0.0312 0.0382
C -3.195 1.658 -0.315 0.032 0.011 -0.299 0.0082 -0.0593 0.1721 0.0259
C -3.387 3.652 -1.844 -0.193 -0.193 0.003 0.0910 0.2039 0.0417 0.0284
O -3.691 2.913 -4.079 -0.026 0.035 0.232 -0.0249 -0.0157 -0.2376 0.0275
C 1.356 0.669 -0.564 -0.124 0.038 -0.090 0.1448 0.1159 -0.0032 0.0066
H 7.464 -0.260 5.659 -0.169 0.225 0.287 -0.0204 -0.0241 -0.0436 0.0072
H 3.851 -1.991 -1.397 -0.396 0.228 0.207 0.1559 -0.1266 -0.2526 0.0714
H 0.850 -5.148 -1.038 -0.160 -0.094 -0.075 0.0144 0.0401 0.0292 0.0041
H 1.977 -5.227 1.837 0.013 -0.151 -0.389 0.0042 0.0314 0.0204 0.0063
H -1.137 -1.431 3.315 -0.009 0.321 0.077 -0.0185 -0.0196 -0.0402 0.0046
H -2.682 -3.751 1.264 0.161 -0.002 0.080 -0.0404 -0.0307 -0.0088 0.0036
H -1.548 -1.087 -2.433 0.052 0.043 0.023 0.0119 0.0069 -0.0040 -0.0004
H -2.948 2.247 1.892 -0.025 -0.142 0.002 -0.0054 0.0019 -0.0474 0.0001
H -4.995 0.867 -0.172 0.109 0.074 -0.121 -0.0263 -0.0384 -0.0030 0.0027
H -4.635 5.170 -1.264 0.008 -0.047 0.054 -0.0113 0.0006 0.0082 -0.0002
H -1.305 4.622 -1.486 0.054 -0.173 0.299 -0.0369 -0.0048 -0.0147 0.0028
H -3.595 4.150 -5.878 0.080 -0.111 -0.399 -0.0022 -0.0456 0.0997 0.0174
H 1.585 1.758 1.208 -0.082 -0.217 0.128 -0.0008 0.0195 -0.0152 0.0031
H 2.222 1.584 -2.330 0.167 -0.008 -0.130 -0.0222 0.0084 0.0279 0.0037

Sum of the work: 0.3445 hartree. Energy above the relaxed shape: 0.3520 hartree

**OCC[SiH2]OC[SiH3]**

19
positions, displacements, forces, work
O -0.547 -5.308 -0.602 0.156 -0.478 -0.294 -0.1221 0.1252 0.0181 0.0421
C 1.901 -4.756 -0.222 -0.058 -0.092 0.251 0.0128 0.0869 -0.1931 0.0286
C 3.392 -2.851 0.975 0.342 -0.193 -0.328 -0.1089 0.0617 0.1190 0.0441
Si 2.514 0.527 0.536 0.223 -0.099 0.215 -0.0442 0.0069 -0.1103 0.0171
O -1.002 0.777 -0.781 -0.305 0.176 -0.206 0.0792 -0.0623 0.0640 0.0242
C -2.033 3.047 -1.818 -0.166 0.228 -0.205 -0.0894 -0.1114 0.0108 0.0064
Si -4.201 4.139 0.685 0.009 0.016 -0.047 -0.0051 0.0491 -0.0101 -0.0006
H -1.600 -2.882 -1.092 -0.227 0.285 -0.468 0.0345 -0.0821 0.0179 0.0198
H 2.244 -4.360 -2.689 -0.309 -0.065 -0.267 0.0279 -0.0174 0.0559 0.0112
H 2.315 -6.330 0.424 -0.354 0.196 0.385 0.0729 -0.1558 0.0492 0.0187
H 2.354 -3.179 3.377 -0.010 -0.161 0.162 0.0301 0.0157 -0.0514 0.0056
H 5.270 -2.870 1.476 0.159 -0.042 0.118 0.0460 -0.0204 -0.0033 -0.0039
H 3.006 2.369 2.392 0.329 -0.109 0.015 0.0016 0.0130 0.0228 0.0003
H 3.985 1.473 -2.151 0.135 0.040 -0.291 -0.0194 -0.0102 0.0407 0.0074
H -2.652 2.120 -3.588 0.149 -0.166 -0.215 -0.0148 0.0310 0.0002 0.0037
H -0.555 4.000 -2.097 -0.110 -0.241 0.012 0.1076 0.1005 -0.0332 0.0182
H -2.819 5.005 3.026 0.048 0.190 -0.049 -0.0006 -0.0071 -0.0105 0.0004
H -6.092 2.295 1.490 0.034 0.112 0.199 -0.0039 -0.0015 -0.0045 0.0006
H -5.120 6.662 -0.612 0.317 0.279 -0.259 -0.0039 -0.0218 0.0177 0.0060

Sum of the work: 0.2499 hartree. Energy above the relaxed shape: 0.3113 hartree

**CC(=O)OCCC(=O)O**

17
positions, displacements, forces, work
C -3.626 -2.931 -3.874 0.114 -0.126 -0.089 -0.2138 0.0008 0.0514 0.0145
C -3.294 -1.189 -1.990 -0.575 -0.231 -0.092 0.1516 0.2299 0.1257 0.0759
O -3.210 1.457 -1.828 -0.067 0.179 0.044 -0.0392 -0.1626 -0.0229 0.0137
O -0.949 -2.057 0.087 0.286 0.067 0.277 -0.0735 -0.0603 -0.0823 0.0239
C 0.055 -0.438 1.935 0.259 0.084 0.195 -0.1787 -0.1246 0.0559 0.0229
C 1.950 0.706 0.851 -0.130 -0.185 0.099 0.1246 0.1408 -0.0908 0.0256
C 3.065 2.319 2.716 -0.236 -0.101 -0.088 0.0468 0.0544 0.1796 0.0162
O 2.348 2.326 5.181 -0.270 -0.180 0.210 0.0368 0.0032 -0.1378 0.0197
O 5.169 3.772 2.001 -0.143 0.053 0.061 -0.0035 0.0018 0.0241 -0.0010
H -2.227 -3.503 -4.843 -0.042 0.154 -0.016 0.1052 -0.0571 -0.0555 0.0062
H -5.249 -4.300 -2.677 -0.509 0.015 0.136 0.0552 0.0168 -0.0440 0.0169
H -4.959 -1.887 -5.159 0.041 -0.054 -0.086 0.0113 -0.0118 0.0041 -0.0004
H 0.305 -1.838 3.469 -0.003 -0.057 0.194 0.0250 0.0117 -0.0039 0.0007
H -1.645 0.325 2.656 0.000 -0.464 0.267 -0.0055 0.0451 0.0089 0.0093
H 3.362 -0.608 0.196 -0.118 -0.191 0.200 0.0059 -0.0013 -0.0093 0.0012
H 1.553 2.302 -0.772 0.012 0.140 0.002 -0.0011 -0.0488 0.0293 0.0034
H 6.159 4.749 3.407 0.186 0.103 0.040 -0.0470 -0.0381 -0.0324 0.0070

Sum of the work: 0.2558 hartree. Energy above the relaxed shape: 0.2851 hartree

**C=CO[C@H](/C=C/C(=C)C)C1CC1**

28
positions, displacements, forces, work
C -1.800 -4.304 3.250 0.000 0.000 0.000 -0.0004 -0.0001 0.0006 0.0000
C -3.451 -2.419 2.991 0.000 0.000 0.000 0.0001 -0.0002 0.0003 0.0000
O -3.520 -0.604 1.184 0.000 0.000 0.000 0.0075 0.0017 -0.0012 0.0000
C -1.802 -0.842 -0.875 0.000 0.000 0.000 0.0144 -0.0001 -0.0096 0.0000
C 0.916 0.054 -0.365 0.110 -0.024 -0.119 -0.0728 0.0268 0.1017 0.0104
C 1.441 1.260 1.896 0.000 0.000 0.000 0.0092 -0.0162 -0.0403 0.0000
C 3.962 2.229 2.473 0.000 0.000 0.000 -0.0020 0.0002 0.0017 0.0000
C 4.383 3.379 4.691 0.000 0.000 0.000 0.0005 0.0005 0.0007 0.0000
C 6.023 1.905 0.555 0.000 0.000 0.000 0.0000 -0.0001 -0.0002 0.0000
C -2.893 0.630 -3.044 0.000 0.000 0.000 -0.0015 -0.0009 0.0003 0.0000
C -4.893 -0.572 -4.648 0.000 0.000 0.000 -0.0003 -0.0002 0.0003 0.0000
C -2.270 -0.205 -5.683 0.000 0.000 0.000 0.0003 -0.0003 0.0002 0.0000
H -2.065 -5.606 4.795 0.000 0.000 0.000 0.0000 0.0000 -0.0001 0.0000
H -0.193 -4.568 2.028 0.000 0.000 0.000 0.0003 0.0002 -0.0003 0.0000
H -5.003 -2.160 4.295 0.000 0.000 0.000 0.0001 0.0000 -0.0001 0.0000
H -1.717 -2.838 -1.427 0.000 0.000 0.000 -0.0019 -0.0007 -0.0001 0.0000
H 2.194 -0.215 -1.727 0.000 0.000 0.000 0.0482 -0.0099 -0.0507 0.0000
H 0.011 1.527 3.333 0.000 0.000 0.000 -0.0022 -0.0023 -0.0034 0.0000
H 6.225 4.117 5.175 0.000 0.000 0.000 0.0001 0.0002 0.0003 0.0000
H 2.881 3.601 6.060 0.000 0.000 0.000 0.0002 0.0000 0.0000 0.0000
H 6.339 -0.091 0.143 0.000 0.000 0.000 0.0000 0.0003 0.0002 0.0000
H 7.784 2.715 1.235 0.000 0.000 0.000 0.0000 0.0000 0.0000 0.0000
H 5.525 2.825 -1.222 0.000 0.000 0.000 0.0000 0.0000 0.0002 0.0000
H -3.034 2.640 -2.710 0.000 0.000 0.000 0.0000 0.0004 0.0000 0.0000
H -6.385 0.616 -5.367 0.000 0.000 0.000 -0.0001 0.0001 -0.0003 0.0000
H -5.462 -2.471 -4.157 0.000 0.000 0.000 0.0002 0.0005 0.0000 0.0000
H -1.100 -1.866 -5.897 0.000 0.000 0.000 -0.0001 0.0001 -0.0001 0.0000
H -1.981 1.232 -7.099 0.000 0.000 0.000 0.0000 0.0000 0.0000 0.0000

Sum of the work: 0.0104 hartree. Energy above the relaxed shape: 0.0098 hartree

**C=C/C=C(/C(C)=O)C(=O)[C@H]1CO1**

22
positions, displacements, forces, work
C 5.998 1.332 -1.965 0.000 0.000 0.000 0.0045 0.0007 -0.0047 0.0000
C 4.098 0.861 -0.361 0.000 0.000 0.000 -0.0167 -0.0086 0.0055 0.0000
C 1.958 -0.697 -1.076 0.000 0.000 0.000 -0.0682 -0.0119 0.0650 0.0000
C -0.462 -1.303 0.685 -0.404 -0.101 0.292 0.2003 0.0424 -0.1482 0.0642
C -2.167 -2.884 -0.383 0.000 0.000 0.000 -0.0526 -0.0275 -0.0051 0.0000
C -2.392 -3.690 -3.099 0.000 0.000 0.000 0.0070 0.0028 -0.0002 0.0000
O -3.647 -3.598 1.224 0.000 0.000 0.000 -0.0400 -0.0301 0.0110 0.0000
C -0.326 -0.143 3.006 0.000 0.000 0.000 -0.0402 0.0156 0.0674 0.0000
O 1.173 -0.536 4.689 0.000 0.000 0.000 0.0125 0.0032 -0.0016 0.0000
C -2.518 1.597 3.422 0.000 0.000 0.000 0.0016 0.0125 0.0066 0.0000
C -2.526 3.990 2.011 0.000 0.000 0.000 -0.0013 0.0010 0.0011 0.0000
O -4.189 1.982 1.354 0.000 0.000 0.000 -0.0001 -0.0005 0.0005 0.0000
H 7.588 2.488 -1.420 0.000 0.000 0.000 -0.0002 0.0000 0.0000 0.0000
H 6.000 0.555 -3.856 0.000 0.000 0.000 0.0001 -0.0001 -0.0001 0.0000
H 4.138 1.622 1.537 0.000 0.000 0.000 0.0002 0.0002 0.0002 0.0000
H 2.018 -1.489 -2.964 0.000 0.000 0.000 -0.0057 -0.0003 0.0012 0.0000
H -0.730 -4.760 -3.677 0.000 0.000 0.000 -0.0005 -0.0003 -0.0006 0.0000
H -4.060 -4.868 -3.295 0.000 0.000 0.000 0.0004 0.0006 0.0019 0.0000
H -2.547 -2.043 -4.325 0.000 0.000 0.000 -0.0001 -0.0004 0.0001 0.0000
H -3.371 1.515 5.278 0.000 0.000 0.000 -0.0006 0.0006 0.0003 0.0000
H -1.032 4.349 0.654 0.000 0.000 0.000 -0.0001 -0.0002 0.0001 0.0000
H -3.410 5.629 2.853 0.000 0.000 0.000 -0.0002 0.0001 -0.0005 0.0000

Sum of the work: 0.0642 hartree. Energy above the relaxed shape: 0.0744 hartree